## Bond dissociation enthalpy by substituent, computed (isolated molecules, 298.15 K, ±2 kJ/mol)

substituent	molecule	product	bond dissociation enthalpy (kJ/mol)
H	CC(=O)CCCCl	CC(=O)C[CH]CCl + [H]	415.7
methyl	CC(=O)CCC(C)Cl	CC(=O)C[CH]C(C)Cl + [H]	416.4
4-cyanophenyl	CC(=O)CCC(Cl)c1ccc(C#N)cc1	CC(=O)C[CH]C(Cl)c1ccc(C#N)cc1 + [H]	416.7
4-pyridyl	CC(=O)CCC(Cl)c1ccncc1	CC(=O)C[CH]C(Cl)c1ccncc1 + [H]	417.2
4-fluorophenyl	CC(=O)CCC(Cl)c1ccc(F)cc1	CC(=O)C[CH]C(Cl)c1ccc(F)cc1 + [H]	417.2
2-furyl	CC(=O)CCC(Cl)c1ccco1	CC(=O)C[CH]C(Cl)c1ccco1 + [H]	417.2
carboxymethyl	CC(=O)CCC(Cl)CC(=O)O	CC(=O)C[CH]C(Cl)CC(=O)O + [H]	418.4
trifluoromethyl	CC(=O)CCC(Cl)C(F)(F)F	CC(=O)C[CH]C(Cl)C(F)(F)F + [H]	420.2

substituent	molecule	product	bond dissociation enthalpy (kJ/mol)
phenyl	NC(C(=O)OCS)c1ccccc1	NC(C([O])=O)c1ccccc1 + [CH2]S	349.6
carboxy	NC(C(=O)O)C(=O)OCS	NC(C([O])=O)C(=O)O + [CH2]S	350.6
acetoxy	CC(=O)OC(N)C(=O)OCS	CC(=O)OC(N)C([O])=O + [CH2]S	351.1
methoxy	COC(N)C(=O)OCS	COC(N)C([O])=O + [CH2]S	352.3
acetamido	CC(=O)NC(N)C(=O)OCS	CC(=O)NC(N)C([O])=O + [CH2]S	353.0
carbamoyl	NC(=O)C(N)C(=O)OCS	NC(=O)C(N)C([O])=O + [CH2]S	353.6
trifluoromethyl	NC(C(=O)OCS)C(F)(F)F	NC(C([O])=O)C(F)(F)F + [CH2]S	355.7
fluoro	NC(F)C(=O)OCS	NC(F)C([O])=O + [CH2]S	358.0
chloro	NC(Cl)C(=O)OCS	NC(Cl)C([O])=O + [CH2]S	360.1
methylsulfonyl	CS(=O)(=O)C(N)C(=O)OCS	CS(=O)(=O)C(N)C([O])=O + [CH2]S	360.5
bromo	NC(Br)C(=O)OCS	NC(Br)C([O])=O + [CH2]S	360.7
nitro	NC(C(=O)OCS)[N+](=O)[O-]	NC(C([O])=O)[N+](=O)[O-] + [CH2]S	362.4